Deprotonation enthalpies of NCC=C=COc1ccccc1 (calculated, isolated molecules, 298.15 K, ±0.5 kcal/mol)

| ion formed | atom | deprotonation enthalpy (kcal/mol) |
| --- | --- | --- |
| [NH-]CC=C=COc1ccccc1 | N | 385.4 |